Heats of reaction (computed, gas phase, 298.15 K, ±2 kJ/mol)

| reaction | type | ΔH (kJ/mol) |
| --- | --- | --- |
| C=CC(OC=N)C(C)C + water (O) → CC(C)C(OC=N)C(C)O | addition of water to the C=C bond | -57 |
| C=CC(OC=N)C(C)C + hydrogen ([H][H]) → C=CC(OCN)C(C)C | hydrogenation of the C=N bond | -65 |
| C=CC(=O)C(=O)CN + methane (C) → C=CC(=O)C(C)=O + methylamine (CN) | exchange of groups with methane | 17 |
| C=CC(=O)C(=O)CN + methylamine (CN) → C=CC(=O)C(CN)=NC + water (O) | imine formation with methylamine | -12 |